**Geometry and vibrations (calculated, gas phase, Å, at the energy minimum)**

CN(c1ccncn1)[C@H]1CC[C@H]2OCc3[nH]ncc3[C@@H]2C1, C15H19N5O

40
C15H19N5O
C 1.4243 1.6448 -0.6309
C 1.2776 -1.7199 1.6392
H 1.4856 -2.1647 0.6615
H 1.5675 0.8610 2.7302
H 2.8575 2.0517 0.9063
H -2.2973 -4.9810 2.0271
H -1.1359 1.7736 0.1867
C -3.3794 -1.9536 2.1542
N -0.1205 1.7795 -4.3326
N -1.3177 1.1602 -4.2646
H -0.9213 0.6811 2.2777
C -1.0830 -3.2366 1.8298
H -4.3123 -1.4179 2.2798
H -1.6017 0.1020 -0.0562
C 0.5870 1.6700 -3.1871
C -0.1798 0.3965 1.5335
H 0.9727 2.6467 -0.5609
C -0.7520 0.7490 0.1557
H 2.0630 -1.0125 1.8689
H 0.7420 2.2226 2.0248
C 1.9307 2.2349 -2.8631
H 0.7456 -0.3578 -0.9068
H 2.6678 1.9999 -3.6301
H 2.6409 0.3575 0.5156
H -2.2279 0.0956 -2.7266
H 1.3213 -2.5053 2.3920
N -3.4525 -3.2790 2.1943
C -0.1827 0.9430 -2.3127
H 0.1350 2.2424 -5.1841
O 2.4079 1.6569 -1.6606
C -2.2749 -3.8985 2.0190
C 2.1080 1.2960 0.6703
H 1.8771 3.3259 -2.7595
C -1.1253 -1.8251 1.8299
C 0.3075 0.6473 -0.9334
N -0.0095 -1.0592 1.6895
C -1.3581 0.6495 -3.0380
N -2.3025 -1.1924 1.9763
H -0.1739 -3.7925 1.6715
C 1.0892 1.2084 1.8134

Harmonic vibrations (cm^-1): 26, 43, 58, 87, 106, 136, 147, 157, 183, 227, 239, 259, 277, 350, 365, 376, 381, 400, 424, 440, 479, 488, 489, 499, 544, 549, 567, 666, 670, 680, 708, 745, 773, 785, 790, 825, 853, 874, 880, 896, 951, 957, 977, 981, 983, 999, 1019, 1035, 1044, 1074, 1104, 1106, 1111, 1122, 1130, 1138, 1148, 1160, 1185, 1200, 1210, 1223, 1231, 1244, 1256, 1272, 1288, 1293, 1308, 1318, 1345, 1356, 1368, 1376, 1377, 1383, 1397, 1407, 1411, 1423, 1427, 1439, 1452, 1471, 1488, 1494, 1504, 1506, 1519, 1526, 1534, 1550, 1589, 1633, 1638, 2951, 2984, 3002, 3010, 3029, 3038, 3056, 3082, 3087, 3089, 3093, 3103, 3107, 3173, 3176, 3191, 3233, 3246, 3686
Zero-point energy: 212.2 kcal/mol
Entropy at 298.15 K (vibrations below 60 cm^-1 counted as 60): 550.0 J/(mol K)
Rotational constants (GHz): 0.559, 0.193, 0.159

CN(c1ccncn1)[C@H]1CC[C@@H]2OCc3[nH]ncc3[C@H]2C1, C15H19N5O

40
C15H19N5O
H -0.4715 -3.6846 0.0469
C -1.2195 2.6182 0.9069
C -1.2224 1.5028 -1.2541
H 3.7300 -5.2646 1.1395
H 1.4786 -0.2092 -0.4188
C -1.2640 2.9265 2.2840
C -2.1242 3.4778 0.3340
C -0.2765 0.2651 0.6935
C -0.4077 -2.7873 0.6664
H 0.4220 -1.3282 -2.3021
H 0.2729 0.3420 1.6333
O -1.4738 2.7755 -1.8396
N -2.1341 3.8981 2.5413
C -0.1982 -0.7299 -1.6336
H -0.9992 0.5723 -3.1702
H 5.0186 -1.7029 -0.4335
N -2.6465 4.2192 1.3348
C -0.4619 1.6435 0.0661
C -2.4461 3.5157 -1.1239
H -0.7088 2.4897 3.0968
N 4.5376 -3.5370 0.3514
H -3.3361 4.9449 1.2817
H -2.4188 4.5289 -1.5224
C 2.1985 -3.8179 0.7946
H -2.1887 1.0190 -1.0387
N 0.7246 -1.9635 0.2980
H 1.4048 -4.4507 1.1565
H -1.3205 -2.2177 0.5291
N 2.9994 -1.7666 -0.1205
H -1.2617 -0.1488 0.9275
C 4.2065 -2.3229 -0.0747
H -3.4444 3.0992 -1.3090
C 3.4990 -4.2683 0.7844
H 0.5272 2.0507 -0.1719
H -1.1544 -1.2519 -1.5274
H 0.5015 1.1482 -2.4540
C -0.4470 0.6529 -2.2342
H -0.3547 -3.0910 1.7131
C 1.9694 -2.5081 0.3196
C 0.4901 -0.6390 -0.2704

Harmonic vibrations (cm^-1): 12, 28, 44, 76, 120, 138, 144, 165, 199, 216, 241, 253, 255, 286, 336, 345, 389, 392, 417, 430, 458, 490, 495, 505, 550, 550, 562, 635, 670, 682, 694, 759, 777, 787, 802, 822, 844, 871, 886, 910, 950, 975, 982, 990, 1001, 1014, 1020, 1037, 1045, 1067, 1103, 1110, 1114, 1120, 1139, 1147, 1149, 1169, 1174, 1203, 1208, 1226, 1236, 1247, 1263, 1278, 1290, 1291, 1299, 1309, 1346, 1349, 1357, 1373, 1376, 1391, 1399, 1406, 1410, 1423, 1426, 1449, 1452, 1473, 1490, 1497, 1502, 1504, 1506, 1527, 1542, 1550, 1592, 1632, 1639, 2943, 2982, 3009, 3018, 3021, 3027, 3045, 3076, 3079, 3083, 3092, 3099, 3111, 3159, 3173, 3177, 3231, 3247, 3683
Zero-point energy: 211.9 kcal/mol
Entropy at 298.15 K (vibrations below 60 cm^-1 counted as 60): 553.8 J/(mol K)
Rotational constants (GHz): 0.757, 0.143, 0.134